# Isomers, computed (gas phase, 298.15 K)

## C10H13BO3 (±3 kJ/mol)

isomer: ΔH relative to the lowest isomer listed (kJ/mol)
COc1ccc(CBCC(=O)O)cc1: 0.0
COC(=O)CBc1ccc(OC)cc1: 29.9
COc1ccc(BCOC(C)=O)cc1: 35.3

## C2H5NO2 (±0.6 kJ/mol)

O[C@@H]1N[C@@H]1O: 0.0
O[C@@H]1N[C@H]1O: 5.8